# Conformers (calculated, isolated molecules, atoms numbered as in the SMILES, hydrogens last, ±0.1 kcal/mol)

## CSC/C=C\c1cccc(C2CC2)c1

| conformer | shape | relative energy (kcal/mol) |
| --- | --- | --- |
| 1 | C1-S2-C3-C4 67°; S2-C3-C4-C5 -111°; C4-C5-C6-C7 131°; C9-C10-C11-C12 -145° | 0.00 |
| 2 | C1-S2-C3-C4 66°; S2-C3-C4-C5 -109°; C4-C5-C6-C7 -50°; C9-C10-C11-C12 35° | 0.14 |
| 3 | C1-S2-C3-C4 67°; S2-C3-C4-C5 -110°; C4-C5-C6-C7 132°; C9-C10-C11-C12 -59° | 1.00 |
| 4 | C1-S2-C3-C4 67°; S2-C3-C4-C5 -108°; C4-C5-C6-C7 -52°; C9-C10-C11-C12 122° | 1.09 |
| 5 | C1-S2-C3-C4 -67°; S2-C3-C4-C5 110°; C4-C5-C6-C7 -131°; C9-C10-C11-C12 -51° | 1.09 |

## CSC/C=C/c1cccc(Cl)c1

| conformer | shape | relative energy (kcal/mol) |
| --- | --- | --- |
| 1 | C1-S2-C3-C4 67°; S2-C3-C4-C5 -112°; C4-C5-C6-C7 173° | 0.00 |
| 2 | C1-S2-C3-C4 -67°; S2-C3-C4-C5 112°; C4-C5-C6-C7 8° | 0.00 |
| 3 | C1-S2-C3-C4 170°; S2-C3-C4-C5 110°; C4-C5-C6-C7 178° | 1.73 |
| 4 | C1-S2-C3-C4 -69°; S2-C3-C4-C5 -113°; C4-C5-C6-C7 -11° | 1.98 |

## CSC/C=C\c1cccc(Cl)c1

| conformer | shape | relative energy (kcal/mol) |
| --- | --- | --- |
| 1 | C1-S2-C3-C4 68°; S2-C3-C4-C5 -111°; C4-C5-C6-C7 131° | 0.00 |
| 2 | C1-S2-C3-C4 67°; S2-C3-C4-C5 -110°; C4-C5-C6-C7 -50° | 0.01 |
| 3 | C1-S2-C3-C4 -178°; S2-C3-C4-C5 -102°; C4-C5-C6-C7 -144° | 0.15 |
| 4 | C1-S2-C3-C4 -175°; S2-C3-C4-C5 -103°; C4-C5-C6-C7 39° | 0.33 |
| 5 | C1-S2-C3-C4 -67°; S2-C3-C4-C5 126°; C4-C5-C6-C7 -48° | 1.01 |